## Computed enthalpies of isomers of C9H15BN2O3 (gas phase, 298.15 K, ±0.03 eV)

| isomer | relative enthalpy (eV) |
| --- | --- |
| CC(C)(C)OB(O)c1cncnc1CO | 0.191 |
| CC(C)(C)c1nnccc1COB(O)O | 0.000 |